Calculated conformers of O=C(O)[C@]1(Cc2ccccn2)COC[C@H]2CC[C@H]21 (isolated molecules, atoms numbered as in the SMILES, hydrogens last, ±0.4 kJ/mol):

| conformer | shape | energy above the lowest (kJ/mol) |
| --- | --- | --- |
| 1 | O1-C2-O3-H19 -179°; O1-C2-C4-C5 -26°; C2-C4-C5-C6 -70°; C4-C5-C6-C7 92°; C2 on C4 axial; C5 on C4 equatorial; C16 on C15 axial; C17 on C18 axial; hydrogen bond O3-H···O13 1.76 Å | 0.00 |
| 2 | O1-C2-O3-H19 1°; O1-C2-C4-C5 51°; C2-C4-C5-C6 61°; C4-C5-C6-C7 -92°; C2 on C4 axial; C5 on C4 equatorial; C16 on C15 axial; C17 on C18 axial | 5.07 |
| 3 | O1-C2-O3-H19 -176°; O1-C2-C4-C5 -30°; C2-C4-C5-C6 -56°; C4-C5-C6-C7 170°; C2 on C4 axial; C5 on C4 equatorial; C16 on C15 axial; C17 on C18 axial; hydrogen bond O3-H···O13 1.80 Å | 8.59 |
| 4 | O1-C2-O3-H19 170°; O1-C2-C4-C5 -17°; C2-C4-C5-C6 68°; C4-C5-C6-C7 -103°; C2 on C4 axial; C5 on C4 equatorial; C16 on C15 axial; C17 on C18 axial; hydrogen bond O3-H···O13 1.76 Å | 13.02 |